Isomers (computed, gas phase, 298.15 K, machine-learned potential, ±1.1 kJ/mol)

**C9H15NO**

isomer               enthalpy above the lowest of these (kJ/mol)
C=C(CN)CO/C=C\C1CC1  0.0
C=C(CN)CO/C=C/C1CC1  1.6

**C17H24BrN3O3**

isomer                                                         enthalpy above the lowest of these (kJ/mol)
OC[C@@H]1CCc2ocnc2[C@@]1(Br)/N=N/[C@H]1CCC[C@@H]2COCC[C@@H]21  0.0
OC[C@@H]1CCc2ocnc2[C@@]1(Br)/N=N/[C@@H]1CCC[C@H]2COCC[C@H]21   4.3
OC[C@@H]1CCc2ocnc2[C@@]1(Br)/N=N/[C@@H]1CCC[C@@H]2COCC[C@H]21  15.5

**C15H20ClF**

isomer                                           enthalpy above the lowest of these (kJ/mol)
C[C@@H](Cl)c1ccc2c(c1)[C@H](C(C)(C)C)C[C@H]2F    0.0
C[C@@H](Cl)c1ccc2c(c1)[C@@H](C(C)(C)C)C[C@@H]2F  0.8
C[C@@H](Cl)c1ccc2c(c1)[C@H](C(C)(C)C)C[C@@H]2F   2.3
C[C@@H](Cl)c1ccc2c(c1)[C@@H](C(C)(C)C)C[C@H]2F   2.3